Geometry and vibrations of C#C[C@]1(Cl)[C@H](S(=O)(=O)c2ccccc2)C[C@@](Cl)([N+](=O)[O-])[C@]1(F)C#N, C14H9Cl2FN2O4S (calculated, isolated molecules, Å, at the energy minimum)

Frequencies (harmonic, cm-1): 19, 35, 42, 56, 62, 72, 103, 110, 122, 128, 146, 166, 178, 189, 206, 211, 229, 251, 291, 310, 315, 326, 349, 384, 406, 407, 422, 435, 442, 461, 468, 490, 561, 575, 608, 620, 634, 659, 669, 675, 694, 698, 730, 744, 764, 793, 862, 865, 881, 943, 952, 977, 978, 997, 1015, 1018, 1045, 1064, 1088, 1100, 1105, 1116, 1129, 1173, 1179, 1192, 1201, 1227, 1233, 1288, 1316, 1330, 1347, 1353, 1367, 1391, 1481, 1482, 1516, 1632, 1636, 1640, 2186, 2306, 3099, 3106, 3177, 3190, 3200, 3207, 3214, 3220, 3456
Zero-point energy: 134.0 kcal/mol
Entropy at 298.15 K (vibrations below 60 cm^-1 counted as 60): 654.9 J/(mol K)
Rotational constants (GHz): 0.384, 0.155, 0.144

33
C#C[C@]1(Cl)[C@H](S(=O)(=O)c2ccccc2)C[C@@](Cl)([N+](=O)[O-])[C@]1(F)C#N C14H9Cl2FN2O4S
C -1.4760 -0.6998 -2.5511
C -0.6392 -0.2423 -1.8185
C 0.3950 0.3345 -0.9761
Cl 1.7025 -0.8494 -0.7318
C -0.1231 0.9478 0.3413
S -1.2705 0.0123 1.3736
O -1.2879 0.7389 2.6075
O -2.4744 -0.1928 0.6275
C -0.4946 -1.5368 1.6321
C -0.8606 -2.6184 0.8382
C -0.2128 -3.8325 1.0259
C 0.7839 -3.9480 1.9899
C 1.1325 -2.8585 2.7838
C 0.4892 -1.6406 2.6111
C -0.8295 2.2348 -0.1070
C -0.0851 2.7059 -1.3594
Cl -1.1570 2.9868 -2.7186
N 0.6914 4.0194 -1.1448
O 0.6316 4.5424 -0.0504
O 1.3215 4.4098 -2.1048
C 0.9904 1.6118 -1.6443
F 2.1029 1.9660 -0.9227
C 1.3694 1.4282 -3.0448
N 1.6737 1.2407 -4.1430
H -2.2260 -1.1002 -3.1886
H 0.7358 1.1577 0.9778
H -1.6362 -2.4980 0.0963
H -0.4842 -4.6856 0.4214
H 1.2869 -4.8943 2.1293
H 1.8983 -2.9601 3.5387
H 0.7288 -0.7860 3.2274
H -0.8184 2.9984 0.6626
H -1.8582 2.0078 -0.3783